# Computed conformers (isolated molecules, atoms numbered as in the SMILES, hydrogens last, ±0.004 eV)

## C=C[C@H](S)N/C=C/CO

conformer: shape | ΔE (eV)
1: C1-C2-C3-S4 132°; C2-C3-S4-H14 -50°; C2-C3-N5-C6 -168°; C3-N5-C6-C7 -147°; C6-C7-C8-O9 -116° | 0.000
2: C1-C2-C3-S4 1°; C2-C3-S4-H14 -176°; C2-C3-N5-C6 -164°; C3-N5-C6-C7 -146°; C6-C7-C8-O9 -120° | 0.019
3: C1-C2-C3-S4 116°; C2-C3-S4-H14 -50°; C2-C3-N5-C6 -84°; C3-N5-C6-C7 19°; C6-C7-C8-O9 -10° | 0.042
4: C1-C2-C3-S4 -4°; C2-C3-S4-H14 -60°; C2-C3-N5-C6 -168°; C3-N5-C6-C7 -149°; C6-C7-C8-O9 114° | 0.046
5: C1-C2-C3-S4 -115°; C2-C3-S4-H14 -61°; C2-C3-N5-C6 -66°; C3-N5-C6-C7 -146°; C6-C7-C8-O9 -118° | 0.049

## C=C[C@H](S)N/C=C\OC

1: C1-C2-C3-S4 131°; C2-C3-S4-H14 -50°; C2-C3-N5-C6 -170°; C3-N5-C6-C7 -146°; C6-C7-O8-C9 154° | 0.000
2: C1-C2-C3-S4 1°; C2-C3-S4-H14 -173°; C2-C3-N5-C6 -167°; C3-N5-C6-C7 -140°; C6-C7-O8-C9 155° | 0.008
3: C1-C2-C3-S4 132°; C2-C3-S4-H14 -54°; C2-C3-N5-C6 -170°; C3-N5-C6-C7 -148°; C6-C7-O8-C9 -154° | 0.015
4: C1-C2-C3-S4 -116°; C2-C3-S4-H14 -63°; C2-C3-N5-C6 -66°; C3-N5-C6-C7 -143°; C6-C7-O8-C9 -158° | 0.056
5: C1-C2-C3-S4 -115°; C2-C3-S4-H14 -65°; C2-C3-N5-C6 -173°; C3-N5-C6-C7 142°; C6-C7-O8-C9 158° | 0.067

## C=C[C@H](S)N/C=C\OC(C)=O

1: C1-C2-C3-S4 -1°; C2-C3-S4-H16 -177°; C2-C3-N5-C6 -165°; C3-N5-C6-C7 -143°; C6-C7-O8-C9 180° | 0.000
2: C1-C2-C3-S4 -6°; C2-C3-S4-H16 -67°; C2-C3-N5-C6 61°; C3-N5-C6-C7 144°; C6-C7-O8-C9 -179° | 0.008
3: C1-C2-C3-S4 134°; C2-C3-S4-H16 174°; C2-C3-N5-C6 -174°; C3-N5-C6-C7 26°; C6-C7-O8-C9 -176° | 0.026
4: C1-C2-C3-S4 -114°; C2-C3-S4-H16 -61°; C2-C3-N5-C6 -66°; C3-N5-C6-C7 -148°; C6-C7-O8-C9 180° | 0.028
5: C1-C2-C3-S4 -118°; C2-C3-S4-H16 -174°; C2-C3-N5-C6 -65°; C3-N5-C6-C7 148°; C6-C7-O8-C9 178° | 0.050

## C=C[C@H](S)N/C=C\S

1: C1-C2-C3-S4 -4°; C2-C3-S4-H13 -65°; C2-C3-N5-C6 -169°; C3-N5-C6-C7 -154°; C6-C7-S8-H17 -87° | 0.000
2: C1-C2-C3-S4 119°; C2-C3-S4-H13 -41°; C2-C3-N5-C6 -72°; C3-N5-C6-C7 155°; C6-C7-S8-H17 79° | 0.004
3: C1-C2-C3-S4 111°; C2-C3-S4-H13 -53°; C2-C3-N5-C6 -73°; C3-N5-C6-C7 -154°; C6-C7-S8-H17 -79° | 0.006
4: C1-C2-C3-S4 -115°; C2-C3-S4-H13 -61°; C2-C3-N5-C6 -62°; C3-N5-C6-C7 -152°; C6-C7-S8-H17 -81° | 0.013
5: C1-C2-C3-S4 -116°; C2-C3-S4-H13 -175°; C2-C3-N5-C6 -68°; C3-N5-C6-C7 153°; C6-C7-S8-H17 83° | 0.026

## C=C[C@H](S)N/C=C\c1ccccc1

1: C1-C2-C3-S4 133°; C2-C3-S4-H18 179°; C2-C3-N5-C6 -165°; C3-N5-C6-C7 -150°; C6-C7-C8-C9 -35° | 0.000
2: C1-C2-C3-S4 -107°; C2-C3-S4-H18 -166°; C2-C3-N5-C6 -169°; C3-N5-C6-C7 -150°; C6-C7-C8-C9 -35° | 0.035
3: C1-C2-C3-S4 -6°; C2-C3-S4-H18 -67°; C2-C3-N5-C6 60°; C3-N5-C6-C7 141°; C6-C7-C8-C9 136° | 0.055
4: C1-C2-C3-S4 -114°; C2-C3-S4-H18 -60°; C2-C3-N5-C6 -65°; C3-N5-C6-C7 -153°; C6-C7-C8-C9 -33° | 0.055
5: C1-C2-C3-S4 -117°; C2-C3-S4-H18 -175°; C2-C3-N5-C6 -66°; C3-N5-C6-C7 153°; C6-C7-C8-C9 -147° | 0.068

## C=C[C@H](S)N/C=C\c1ccco1

1: C1-C2-C3-S4 119°; C2-C3-S4-H17 172°; C2-C3-N5-C6 -77°; C3-N5-C6-C7 156°; C6-C7-C8-C9 179° | 0.000
2: C1-C2-C3-S4 -104°; C2-C3-S4-H17 -167°; C2-C3-N5-C6 -166°; C3-N5-C6-C7 -152°; C6-C7-C8-C9 179° | 0.004
3: C1-C2-C3-S4 130°; C2-C3-S4-H17 51°; C2-C3-N5-C6 -163°; C3-N5-C6-C7 -158°; C6-C7-C8-C9 -180° | 0.026
4: C1-C2-C3-S4 -115°; C2-C3-S4-H17 -61°; C2-C3-N5-C6 -62°; C3-N5-C6-C7 -154°; C6-C7-C8-C9 -179° | 0.029
5: C1-C2-C3-S4 -119°; C2-C3-S4-H17 -173°; C2-C3-N5-C6 -71°; C3-N5-C6-C7 156°; C6-C7-C8-C9 179° | 0.040